## Bond dissociation enthalpies, calculated (gas phase, 298.15 K, machine-learned potential, ±0.5 kcal/mol)

### C=CCOC(C=C)C(F)(F)F

bond,radicals formed,bond dissociation enthalpy (kcal/mol)
C-F,C=CCOC(C=C)[C](F)F + [F] (fluorine atom),127.1
C-H,[CH]=CC(OCC=C)C(F)(F)F + [H] (hydrogen atom),111.6
C-H,[CH]=CCOC(C=C)C(F)(F)F + [H] (hydrogen atom),110.9
C-H,C=[C]C(OCC=C)C(F)(F)F + [H] (hydrogen atom),110.6
C-H,C=[C]COC(C=C)C(F)(F)F + [H] (hydrogen atom),109.3
C-C,[CH]=C (vinyl radical) + [CH2]OC(C=C)C(F)(F)F,98.1
C-C,C=CCO[CH]C(F)(F)F + [CH]=C (vinyl radical),96.7
C-H,C=CCO[C](C=C)C(F)(F)F + [H] (hydrogen atom),84.6
C-H,C=C[CH]OC(C=C)C(F)(F)F + [H] (hydrogen atom),81.7
C-C,C=C[CH]OCC=C + F[C](F)F,79.1
C-O,[CH2]C=C (allyl radical) + C=CC([O])C(F)(F)F,73.4
C-O,C=CC[O] + C=C[CH]C(F)(F)F,71.3

### CC(=O)NCC(O)CO

bond,radicals formed,bond dissociation enthalpy (kcal/mol)
O-H,CC(=O)NCC([O])CO + [H] (hydrogen atom),108.8
N-H,CC(=O)[N]CC(O)CO + [H] (hydrogen atom),108.3
O-H,CC(=O)NCC(O)C[O] + [H] (hydrogen atom),108.2
C-N,CC([NH])=O + [CH2]C(O)CO,100.8
C-N,C[C]=O (acetyl radical) + [NH]CC(O)CO,99.5
C-O,[CH2]C(O)CNC(C)=O + [OH] (hydroxyl radical),99.2
C-O,CC(=O)NC[CH]CO + [OH] (hydroxyl radical),98.9
C-H,[CH2]C(=O)NCC(O)CO + [H] (hydrogen atom),98.5
C-H,CC(=O)N[CH]C(O)CO + [H] (hydrogen atom),97.8
C-H,CC(=O)NCC(O)[CH]O + [H] (hydrogen atom),96.6
C-H,CC(=O)NC[C](O)CO + [H] (hydrogen atom),94.8
C-C,[CH3] (methyl radical) + O=[C]NCC(O)CO,90.6
C-C,CC(=O)NC[CH]O + [CH2]O,85.5
C-C,[CH2]NC(C)=O + O[CH]CO,84.8

### Brc1nccnn1

bond,radicals formed,bond dissociation enthalpy (kcal/mol)
C-H,Brc1nc[c]nn1 + [H] (hydrogen atom),110.2
C-H,Brc1n[c]cnn1 + [H] (hydrogen atom),106.1
C-Br,[Br] (bromine atom) + [c]1nccnn1,77.7

### C=C(C)C1CNC1=O

bond,radicals formed,bond dissociation enthalpy (kcal/mol)
C-H,[CH]=C(C)C1CNC1=O + [H] (hydrogen atom),112.2
N-H,C=C(C)C1C[N]C1=O + [H] (hydrogen atom),108.4
C-C,C=[C]C1CNC1=O + [CH3] (methyl radical),100.7
C-C,C=[C]C + O=C1[CH]CN1,99.6
C-H,C=C(C)C1[CH]NC1=O + [H] (hydrogen atom),98.1
C-H,[CH2]C(=C)C1CNC1=O + [H] (hydrogen atom),89.3
C-H,C=C(C)[C]1CNC1=O + [H] (hydrogen atom),85.8